**Computed reaction enthalpies from bond strengths (isolated molecules, 298.15 K, bond dissociation enthalpies in kcal/mol, machine-learned potential, ±0.6 kcal/mol)**

CCc1cccc(NC(=O)CC(N)=O)c1 + CCl (chloromethane) -> C (methane) + NC(=O)CC(=O)Nc1cccc(CCCl)c1: ΔH -4.8 kcal/mol
  broken: H-C in CCc1cccc(NC(=O)CC(N)=O)c1 101.8, C-Cl in CCl (chloromethane) 83.6
  formed: H-C in C (methane) 104.7, C-Cl in NC(=O)CC(=O)Nc1cccc(CCCl)c1 85.5

O=CC=CC(O)C=O + BrBr (bromine) -> O=CC=CC(O)Br + O=CBr: ΔH -9.8 kcal/mol
  broken: C-C in O=CC=CC(O)C=O 52.4, Br-Br in BrBr (bromine) 46.0
  formed: C-Br in O=CC=CC(O)Br 40.5, C-Br in O=CBr 67.7

CN(C)c1cccc(N(C)C)n1 + Cl (hydrogen chloride) -> CN(C)c1cc(Cl)cc(N(C)C)n1 + [H][H] (hydrogen): ΔH 13.4 kcal/mol
  broken: C-H in CN(C)c1cccc(N(C)C)n1 111.5, Cl-H in Cl (hydrogen chloride) 103.0
  formed: C-Cl in CN(C)c1cc(Cl)cc(N(C)C)n1 97.0, H-H in [H][H] (hydrogen) 104.1